Conformers, computed (gas phase, atoms numbered as in the SMILES, hydrogens last, ±0.004 eV)

**COC(CO)(OC)[Si](C)(C)C**

conformer,shape,relative energy (eV)
1,C1-O2-C3-C4 -179°; O2-C3-C4-O5 67°; C3-C4-O5-H17 -57°; O2-C3-O6-C7 60°; O2-C3-Si8-C9 -156°,0.000
2,C1-O2-C3-C4 -180°; O2-C3-C4-O5 160°; C3-C4-O5-H17 53°; O2-C3-O6-C7 -61°; O2-C3-Si8-C9 41°,0.111
3,C1-O2-C3-C4 -179°; O2-C3-C4-O5 168°; C3-C4-O5-H17 177°; O2-C3-O6-C7 -63°; O2-C3-Si8-C9 160°,0.152
4,C1-O2-C3-C4 180°; O2-C3-C4-O5 -74°; C3-C4-O5-H17 -86°; O2-C3-O6-C7 -59°; O2-C3-Si8-C9 -84°,0.189

**CC[C@@H]1CC[C@](OC(F)(F)F)(S(=O)(=O)NC2(C(F)F)CC2)C1**

conformer,shape,relative energy (eV)
1,C1-C2-C3-C4 -65°; C5-C6-O7-C8 177°; C6-O7-C8-F9 -158°; C5-C6-S12-O13 -45°; C6-S12-N15-C16 -122°,0.000
2,C1-C2-C3-C4 -67°; C5-C6-O7-C8 -66°; C6-O7-C8-F9 38°; C5-C6-S12-O13 -70°; C6-S12-N15-C16 122°,0.005
3,C1-C2-C3-C4 -64°; C5-C6-O7-C8 -178°; C6-O7-C8-F9 -156°; C5-C6-S12-O13 -177°; C6-S12-N15-C16 -136°,0.018
4,C1-C2-C3-C4 -179°; C5-C6-O7-C8 -176°; C6-O7-C8-F9 -43°; C5-C6-S12-O13 -62°; C6-S12-N15-C16 117°,0.018
5,C1-C2-C3-C4 54°; C5-C6-O7-C8 -179°; C6-O7-C8-F9 -35°; C5-C6-S12-O13 -177°; C6-S12-N15-C16 -135°,0.067

**C1CC[C@@H]2CCS[C@@H]2SC1**

conformer,shape,relative energy (eV)
1,differs in other angles,0.000
2,differs in other angles,0.094
3,differs in other angles,0.165
4,differs in other angles,0.264

**C1CC[C@@H]2CCS[C@H]2SC1**

conformer,shape,relative energy (eV)
1,differs in other angles,0.000
2,differs in other angles,0.061
3,differs in other angles,0.108

**N#CN1[C@@](/C(=N\c2nonc2Cl)OC(F)(F)F)([N+](=O)[O-])[C@]1(O)C#N**

conformer,shape,relative energy (eV)
1,N3-C4-C5-N6 -130°; C5-N6-C7-N8 -29°; C4-C5-O13-C14 179°; C5-O13-C14-F15 -179°; N3-C4-N18-O19 44°; hydrogen bond O22-H···O19 1.83 Å,0.000
2,N3-C4-C5-N6 52°; C5-N6-C7-N8 33°; C4-C5-O13-C14 -178°; C5-O13-C14-F15 179°; N3-C4-N18-O19 28°; hydrogen bond O22-H···O19 1.97 Å,0.001
3,N3-C4-C5-N6 47°; C5-N6-C7-N8 33°; C4-C5-O13-C14 -177°; C5-O13-C14-F15 -64°; N3-C4-N18-O19 34°; hydrogen bond O22-H···O19 1.87 Å,0.037

**N#CN1[C@@](O)(C#N)[C@@]1(/C(=N\c1nonc1Cl)OC(F)(F)F)[N+](=O)[O-]**

conformer,shape,relative energy (eV)
1,N3-C4-O5-H25 96°; C4-C8-C9-N10 59°; C9-N10-C11-N12 29°; C8-C9-O17-C18 -180°; C9-O17-C18-F19 180°,0.000
2,N3-C4-O5-H25 93°; C4-C8-C9-N10 -124°; C9-N10-C11-N12 -34°; C8-C9-O17-C18 176°; C9-O17-C18-F19 -178°,0.020
3,N3-C4-O5-H25 96°; C4-C8-C9-N10 60°; C9-N10-C11-N12 29°; C8-C9-O17-C18 -178°; C9-O17-C18-F19 60°,0.030